**Reaction enthalpies from bond strengths, computed (isolated molecules, 298.15 K, bond dissociation enthalpies in kcal/mol, ±0.5 kcal/mol)**

NCc1ccc(CN)[nH]1 + water, O -> NCc1ccc(CO)[nH]1 + ammonia, N
Broken: C-N in NCc1ccc(CN)[nH]1 71.2, O-H in water, O 118.6
Formed: C-O in NCc1ccc(CO)[nH]1 79.4, N-H in ammonia, N 107.2
ΔH = 189.8 - 186.6 = 3.2 kcal/mol